## Bond strengths, calculated (isolated molecules, 298.15 K, some bonds left out, ±0.5 kcal/mol)

### N#CCC(O)(C#N)CF

| bond | radicals formed | bond dissociation enthalpy (kcal/mol) |
| --- | --- | --- |
| C-C | [CH2]C#N + N#C[C](O)CF | 69.0 |
| C-C | N#CC[C](O)C#N + [CH2]F | 79.3 |
| C-O | N#CC[C](C#N)CF + [OH] | 87.0 |
| C-H | N#C[CH]C(O)(C#N)CF + [H] | 95.8 |
| C-H | N#CCC(O)(C#N)[CH]F + [H] | 102.0 |
| C-C | N#CC[C](O)CF + [C]#N | 109.2 |
| O-H | N#CCC([O])(C#N)CF + [H] | 111.1 |
| C-F | [CH2]C(O)(C#N)CC#N + [F] | 112.1 |
| C-C | [C]#N + [CH2]C(O)(C#N)CF | 118.9 |

### CC(=O)COC(=O)COO

| bond | radicals formed | bond dissociation enthalpy (kcal/mol) |
| --- | --- | --- |
| O-O | CC(=O)COC(=O)C[O] + [OH] | 47.7 |
| C-O | [CH2]C(=O)OCC(C)=O + [O]O | 65.9 |
| C-C | C[C]=O + [CH2]OC(=O)COO | 82.2 |
| C-O | [CH2]C(C)=O + [O]C(=O)COO | 85.1 |
| C-C | [CH3] + O=[C]COC(=O)COO | 86.2 |
| O-H | CC(=O)COC(=O)CO[O] + [H] | 90.1 |
| C-H | CC(=O)COC(=O)[CH]OO + [H] | 90.8 |
| C-H | [CH2]C(=O)COC(=O)COO + [H] | 96.7 |
| C-O | CC(=O)C[O] + O=[C]COO | 99.8 |